Bond lengths and angles (computed, isolated molecules, atoms numbered as in the SMILES, hydrogens last)

C/C(C=O)=C\C(F)(F)F

| bond | length (Å) |
| --- | --- |
| C1-C2 | 1.492 |
| C2-C3 | 1.484 |
| C3=O4 | 1.208 |
| C2=C5 | 1.338 |
| C5-C6 | 1.497 |
| C6-F7 | 1.336 |
| C6-F8 | 1.339 |
| C6-F9 | 1.338 |

| angle | value (degrees) |
| --- | --- |
| C1-C2-C3 | 117.0 |
| C1-C2-C5 | 127.2 |
| C3-C2-C5 | 115.8 |
| C2-C3-O4 | 123.2 |
| C2-C5-C6 | 124.4 |
| C5-C6-F7 | 110.5 |
| C5-C6-F8 | 112.1 |
| C5-C6-F9 | 112.4 |
| F7-C6-F8 | 107.3 |
| F7-C6-F9 | 107.3 |
| F8-C6-F9 | 106.9 |

C/C(C=O)=C/C(F)F

| bond | length (Å) |
| --- | --- |
| C1-C2 | 1.495 |
| C2-C3 | 1.488 |
| C3=O4 | 1.211 |
| C2=C5 | 1.341 |
| C5-C6 | 1.499 |
| C6-F7 | 1.362 |
| C6-F8 | 1.362 |

| angle | value (degrees) |
| --- | --- |
| C1-C2-C3 | 115.9 |
| C1-C2-C5 | 122.5 |
| C3-C2-C5 | 121.6 |
| C2-C3-O4 | 121.4 |
| C2-C5-C6 | 125.6 |
| C5-C6-F7 | 111.3 |
| C5-C6-F8 | 111.4 |
| F7-C6-F8 | 106.5 |

C/C(C=O)=C\[C@H]1CO1

| bond | length (Å) |
| --- | --- |
| C1-C2 | 1.495 |
| C2-C3 | 1.476 |
| C3=O4 | 1.211 |
| C2=C5 | 1.343 |
| C5-C6 | 1.469 |
| C6-C7 | 1.468 |
| C7-O8 | 1.422 |
| O8-C6 | 1.436 |

| angle | value (degrees) |
| --- | --- |
| C1-C2-C3 | 116.5 |
| C1-C2-C5 | 127.2 |
| C3-C2-C5 | 116.3 |
| C2-C3-O4 | 123.7 |
| C2-C5-C6 | 126.7 |
| C5-C6-C7 | 119.9 |
| C5-C6-O8 | 114.9 |
| C7-C6-O8 | 58.6 |
| C6-C7-O8 | 59.6 |
| C7-O8-C6 | 61.8 |

C/C(C=O)=C\CCO

| bond | length (Å) |
| --- | --- |
| C1-C2 | 1.496 |
| C2-C3 | 1.476 |
| C3=O4 | 1.211 |
| C2=C5 | 1.344 |
| C5-C6 | 1.493 |
| C6-C7 | 1.527 |
| C7-O8 | 1.415 |

| angle | value (degrees) |
| --- | --- |
| C1-C2-C3 | 116.7 |
| C1-C2-C5 | 126.9 |
| C3-C2-C5 | 116.4 |
| C2-C3-O4 | 123.9 |
| C2-C5-C6 | 127.2 |
| C5-C6-C7 | 110.7 |
| C6-C7-O8 | 112.1 |

C/C(C=O)=C\F

| bond | length (Å) |
| --- | --- |
| C1-C2 | 1.491 |
| C2-C3 | 1.469 |
| C3=O4 | 1.211 |
| C2=C5 | 1.333 |
| C5-F6 | 1.332 |

| angle | value (degrees) |
| --- | --- |
| C1-C2-C3 | 119.2 |
| C1-C2-C5 | 125.4 |
| C3-C2-C5 | 115.4 |
| C2-C3-O4 | 123.3 |
| C2-C5-F6 | 122.5 |

C/C(C=O)=C/P(C)C

| bond | length (Å) |
| --- | --- |
| C1-C2 | 1.497 |
| C2-C3 | 1.481 |
| C3=O4 | 1.213 |
| C2=C5 | 1.346 |
| C5-P6 | 1.825 |
| P6-C7 | 1.838 |
| P6-C8 | 1.838 |

| angle | value (degrees) |
| --- | --- |
| C1-C2-C3 | 115.9 |
| C1-C2-C5 | 123.3 |
| C3-C2-C5 | 120.9 |
| C2-C3-O4 | 122.3 |
| C2-C5-P6 | 127.1 |
| C5-P6-C7 | 97.5 |
| C5-P6-C8 | 97.5 |
| C7-P6-C8 | 98.7 |